Calculated positions (Å), relaxed molecules. Atoms in the order of the SMILES, hydrogens last

C[Si](C)(C)[C@@H]1C(=O)NC(=O)[C@H]1CO

Bonds of each atom but hydrogen, with their lengths:
C1: Si2 1.865, H14 1.090, H15 1.091, H16 1.091
Si2: C1 1.865, C3 1.866, C4 1.858, C5 1.904
C3: Si2 1.866, H17 1.092, H18 1.090, H19 1.091
C4: Si2 1.858, H20 1.090, H21 1.090, H22 1.091
C5: Si2 1.904, C6 1.507, C11 1.537, H23 1.094
C6: C5 1.507, O7 1.206, N8 1.393
O7: C6 1.206
N8: C6 1.393, C9 1.375, H24 1.008
C9: N8 1.375, O10 1.212, C11 1.517
O10: C9 1.212
C11: C5 1.537, C9 1.517, C12 1.527, H25 1.092
C12: C11 1.527, O13 1.406, H26 1.097, H27 1.089
O13: C12 1.406, H28 0.965

Angles: C1–Si2–C3 111°, C1–Si2–C4 111°, C1–Si2–C5 107°, C3–Si2–C4 111°, C3–Si2–C5 107°, C4–Si2–C5 109°, Si2–C5–C6 111°, Si2–C5–C11 114°, C6–C5–C11 105°, C5–C6–O7 128°, C5–C6–N8 108°, O7–C6–N8 124°, C6–N8–C9 114°, N8–C9–O10 125°, N8–C9–C11 108°, O10–C9–C11 127°, C5–C11–C9 105°, C5–C11–C12 114°, C9–C11–C12 109°, C11–C12–O13 112°

28
C[Si](C)(C)[C@@H]1C(=O)NC(=O)[C@H]1CO
C 0.017 2.291 -0.864
Si 1.016 0.718 -0.797
C 2.320 0.811 0.534
C 1.770 0.325 -2.449
C -0.171 -0.688 -0.309
C -1.369 -0.725 -1.222
O -1.395 -0.850 -2.421
N -2.506 -0.575 -0.432
C -2.251 -0.533 0.918
O -3.092 -0.508 1.790
C -0.747 -0.563 1.110
C -0.376 -1.713 2.043
O -0.866 -1.517 3.346
H 0.658 3.142 -1.096
H -0.750 2.233 -1.638
H -0.475 2.502 0.087
H 2.877 -0.125 0.605
H 3.035 1.603 0.310
H 1.893 1.023 1.515
H 2.428 1.129 -2.779
H 0.991 0.182 -3.198
H 2.360 -0.592 -2.401
H 0.370 -1.629 -0.442
H -3.438 -0.591 -0.815
H -0.466 0.367 1.609
H -0.739 -2.654 1.611
H 0.709 -1.778 2.117
H -1.800 -1.287 3.270

C=C[C@@H](C#CC)C[C@@H](C=C)S(C)(=O)=O

Bonds of each atom but hydrogen, with their lengths:
C1: C2 1.333, H15 1.080, H16 1.082
C2: C1 1.333, C3 1.512, H17 1.084
C3: C2 1.512, C4 1.468, C7 1.531, H18 1.096
C4: C3 1.468, C5 1.206
C5: C4 1.206, C6 1.460
C6: C5 1.460, H19 1.089, H20 1.088, H21 1.088
C7: C3 1.531, C8 1.535, H22 1.089, H23 1.090
C8: C7 1.535, C9 1.494, S11 1.793, H24 1.092
C9: C8 1.494, C10 1.333, H25 1.084
C10: C9 1.333, H26 1.081, H27 1.081
S11: C8 1.793, C12 1.765, O13 1.436, O14 1.436
C12: S11 1.765, H28 1.085, H29 1.089, H30 1.086
O13: S11 1.436
O14: S11 1.436

Angles: C1–C2–C3 126°, C2–C3–C4 109°, C2–C3–C7 114°, C4–C3–C7 110°, C3–C4–C5 179°, C4–C5–C6 180°, C3–C7–C8 111°, C7–C8–C9 112°, C7–C8–S11 107°, C9–C8–S11 111°, C8–C9–C10 123°, C8–S11–C12 104°, C8–S11–O13 108°, C8–S11–O14 107°, C12–S11–O13 108°, C12–S11–O14 108°, O13–S11–O14 120°

30
C=C[C@@H](C#CC)C[C@@H](C=C)S(C)(=O)=O
C 0.317 -1.141 2.393
C -0.794 -0.506 2.019
C -0.922 0.469 0.870
C -1.250 1.799 1.397
C -1.496 2.893 1.841
C -1.797 4.218 2.376
C 0.314 0.542 -0.031
C 0.466 -0.735 -0.869
C -0.481 -0.773 -2.024
C -1.402 -1.723 -2.188
S 2.167 -0.804 -1.431
C 2.281 -2.347 -2.280
O 2.371 0.250 -2.385
O 3.002 -0.883 -0.265
H 0.304 -1.800 3.248
H 1.262 -1.020 1.880
H -1.707 -0.658 2.583
H -1.769 0.145 0.255
H -1.201 4.979 1.874
H -2.848 4.461 2.235
H -1.576 4.262 3.440
H 0.219 1.393 -0.704
H 1.203 0.708 0.577
H 0.342 -1.618 -0.239
H -0.395 0.042 -2.733
H -2.084 -1.702 -3.026
H -1.501 -2.538 -1.484
H 1.601 -2.347 -3.126
H 3.314 -2.412 -2.617
H 2.058 -3.153 -1.587

N#C[C@@](N)(CCl)C(=O)O

Bonds of each atom but hydrogen, with their lengths:
N1: C2 1.156
C2: N1 1.156, C3 1.475
C3: C2 1.475, N4 1.443, C5 1.531, C7 1.546
N4: C3 1.443, H10 1.013, H11 1.012
C5: C3 1.531, Cl6 1.778, H12 1.083, H13 1.086
Cl6: C5 1.778
C7: C3 1.546, O8 1.196, O9 1.339
O8: C7 1.196
O9: C7 1.339, H14 0.965

Angles: N1–C2–C3 179°, C2–C3–N4 109°, C2–C3–C5 107°, C2–C3–C7 107°, N4–C3–C5 110°, N4–C3–C7 113°, C5–C3–C7 110°, C3–C5–Cl6 110°, C3–C7–O8 124°, C3–C7–O9 112°, O8–C7–O9 125°

14
N#C[C@@](N)(CCl)C(=O)O
N 2.089 0.920 -1.728
C 1.342 0.566 -0.920
C 0.373 0.115 0.097
N 1.076 -0.171 1.324
C -0.613 1.266 0.317
Cl -1.890 0.766 1.448
C -0.366 -1.114 -0.480
O -0.268 -2.217 -0.027
O -1.108 -0.788 -1.546
H 0.395 -0.417 2.033
H 1.668 -0.982 1.198
H -1.090 1.551 -0.613
H -0.084 2.104 0.760
H -1.527 -1.598 -1.862

NC(=O)/C=N\C(=O)CBr

Bonds of each atom but hydrogen, with their lengths:
N1: C2 1.348, H10 1.005, H11 1.004
C2: N1 1.348, O3 1.215, C4 1.512
O3: C2 1.215
C4: C2 1.512, N5 1.268, H12 1.085
N5: C4 1.268, C6 1.390
C6: N5 1.390, O7 1.212, C8 1.507
O7: C6 1.212
C8: C6 1.507, Br9 1.941, H13 1.084, H14 1.083
Br9: C8 1.941

Angles: N1–C2–O3 125°, N1–C2–C4 117°, O3–C2–C4 118°, C2–C4–N5 128°, C4–N5–C6 127°, N5–C6–O7 123°, N5–C6–C8 114°, O7–C6–C8 122°, C6–C8–Br9 109°

14
NC(=O)/C=N\C(=O)CBr
N -0.911 -1.226 1.237
C -1.667 -0.646 0.284
O -2.585 -1.185 -0.302
C -1.349 0.792 -0.059
N -0.212 1.349 -0.124
C 1.012 0.770 0.191
O 1.400 0.608 1.328
C 1.888 0.498 -1.005
Br 1.108 -0.946 -2.041
H -0.176 -0.729 1.709
H -1.097 -2.187 1.461
H -2.222 1.369 -0.346
H 1.945 1.359 -1.661
H 2.866 0.175 -0.671

CC(=O)O[C@@H](CC1CC1)C(=O)O

Bonds of each atom but hydrogen, with their lengths:
C1: C2 1.496, H13 1.087, H14 1.088, H15 1.082
C2: C1 1.496, O3 1.202, O4 1.353
O3: C2 1.202
O4: C2 1.353, C5 1.421
C5: O4 1.421, C6 1.521, C10 1.515, H16 1.088
C6: C5 1.521, C7 1.503, H17 1.092, H18 1.092
C7: C6 1.503, C8 1.500, C9 1.503, H19 1.080
C8: C7 1.500, C9 1.506, H20 1.079, H21 1.080
C9: C7 1.503, C8 1.506, H22 1.079, H23 1.080
C10: C5 1.515, O11 1.199, O12 1.346
O11: C10 1.199
O12: C10 1.346, H24 0.965

Angles: C1–C2–O3 126°, C1–C2–O4 111°, O3–C2–O4 123°, C2–O4–C5 115°, O4–C5–C6 107°, O4–C5–C10 109°, C6–C5–C10 111°, C5–C6–C7 112°, C6–C7–C8 119°, C6–C7–C9 119°, C8–C7–C9 60°, C7–C8–C9 60°, C7–C9–C8 60°, C5–C10–O11 126°, C5–C10–O12 111°, O11–C10–O12 124°

24
CC(=O)O[C@@H](CC1CC1)C(=O)O
C -2.784 -0.622 -2.170
C -1.735 -1.159 -1.248
O -1.423 -2.313 -1.121
O -1.160 -0.160 -0.539
C -0.221 -0.591 0.437
C 0.460 0.652 0.989
C 1.260 1.370 -0.062
C 2.460 2.167 0.356
C 2.639 0.869 -0.386
C -0.946 -1.335 1.540
O -2.124 -1.286 1.760
O -0.074 -2.035 2.289
H -2.373 0.180 -2.778
H -3.593 -0.205 -1.573
H -3.160 -1.421 -2.796
H 0.506 -1.263 -0.014
H -0.303 1.308 1.413
H 1.120 0.341 1.802
H 0.685 1.763 -0.888
H 2.671 3.085 -0.171
H 2.707 2.180 1.407
H 2.973 0.913 -1.411
H 3.003 0.021 0.176
H -0.590 -2.461 2.984

CC#CCOOC

Bonds of each atom but hydrogen, with their lengths:
C1: C2 1.459, H8 1.089, H9 1.088, H10 1.088
C2: C1 1.459, C3 1.205
C3: C2 1.205, C4 1.463
C4: C3 1.463, O5 1.417, H11 1.090, H12 1.090
O5: C4 1.417, O6 1.453
O6: O5 1.453, C7 1.415
C7: O6 1.415, H13 1.090, H14 1.088, H15 1.089

Angles: C1–C2–C3 179°, C2–C3–C4 180°, C3–C4–O5 113°, C4–O5–O6 105°, O5–O6–C7 105°

15
CC#CCOOC
C -2.050 -1.859 0.558
C -0.789 -1.367 0.013
C 0.250 -0.950 -0.434
C 1.512 -0.447 -0.978
O 1.967 0.737 -0.346
O 1.031 1.773 -0.747
C 0.482 2.271 0.458
H -1.879 -2.680 1.252
H -2.701 -2.214 -0.238
H -2.569 -1.064 1.090
H 1.426 -0.277 -2.051
H 2.317 -1.160 -0.801
H 1.265 2.679 1.097
H -0.191 3.066 0.145
H -0.070 1.493 0.983